## Enthalpies of isomers, computed (isolated molecules, 298.15 K, machine-learned potential, ±0.3 kcal/mol)

### C10H10N2O3

isomer: relative enthalpy (kcal/mol)
O=C(C[N+](=O)[O-])/N=C\Cc1ccccc1: 0.0
O=C(C[N+](=O)[O-])/N=C/Cc1ccccc1: 0.8

### C5H9NO3

CC[C@H](CC(=O)O)N=O: 0.0
O=N[C@H](CO)C[C@@H]1CO1: 48.0
O=N[C@H](CCO)[C@@H]1CO1: 49.3
CO[C@H](C[C@@H]1CO1)N=O: 56.3
C=CCCCO[N+](=O)[O-]: 66.3
O=[N+]([O-])OCCC1CC1: 72.5

### C14H16N2O

CN(/C=C/c1ccc(N)cc1)Cc1ccco1: 0.0
CN(/C=C\c1ccc(N)cc1)Cc1ccco1: 3.2

### C12H10BrFN4O3S

NC(=O)Nc1cc(Br)ccc1OC/C(O)=C/c1nnc(F)s1: 0.0
NC(=O)Nc1cc(Br)ccc1OC/C(O)=C\c1nnc(F)s1: 6.5